Proton affinities (computed, gas phase, 298.15 K, ±0.02 eV)

N#Cc1cccc(N)c1:

ion formed	atom	proton affinity (eV)
N#Cc1cccc([NH3+])c1	N	8.659
[NH+]#Cc1cccc(N)c1	N	8.572

N#Cc1cccc(O)c1:

ion formed	atom	proton affinity (eV)
[NH+]#Cc1cccc(O)c1	N	8.433
N#Cc1cccc([OH2+])c1	O	7.247

Nc1cccc(C=O)c1:

ion formed	atom	proton affinity (eV)
[NH3+]c1cccc(C=O)c1	N	8.905
Nc1cccc(C=[OH+])c1	O	8.854

Nc1cccc(CO)c1:

ion formed	atom	proton affinity (eV)
[NH3+]c1cccc(CO)c1	N	9.252
Nc1cccc(C[OH2+])c1	O	8.430